Vibrations (calculated, isolated molecules, harmonic)

CC(=O)Oc1oc(S)cc1C(F)(F)F, C7H5F3O3S:

Frequencies (harmonic, cm-1): 15, 32, 57, 76, 104, 117, 134, 186, 208, 245, 304, 313, 331, 355, 444, 499, 535, 563, 577, 610, 628, 656, 700, 753, 812, 843, 890, 956, 971, 1023, 1061, 1072, 1124, 1168, 1181, 1211, 1216, 1291, 1316, 1411, 1469, 1480, 1485, 1568, 1701, 1859, 2678, 3069, 3146, 3188, 3275
Zero-point energy: 304 kJ/mol
Entropy at 298.15 K (vibrations below 60 cm^-1 counted as 60): 496.4 J/(mol K)
Rotational constants (GHz): 0.711, 0.493, 0.327

CC(=O)c1cc(O)oc1S, C6H6O3S:

Frequencies (harmonic, cm-1): 74, 104, 131, 141, 170, 195, 220, 327, 358, 402, 407, 482, 544, 562, 644, 656, 689, 747, 766, 926, 957, 1000, 1046, 1063, 1130, 1208, 1215, 1261, 1355, 1397, 1437, 1474, 1485, 1562, 1699, 1720, 2588, 3045, 3115, 3168, 3282, 3835
Zero-point energy: 291 kJ/mol
Entropy at 298.15 K (vibrations below 60 cm^-1 counted as 60): 416.0 J/(mol K)
Rotational constants (GHz): 1.497, 1.014, 0.607

CC(=O)c1cc(S(C)(=O)=O)oc1N(C)C, C9H13NO4S:

Frequencies (harmonic, cm-1): 38, 49, 64, 86, 93, 117, 134, 142, 168, 174, 187, 212, 239, 265, 274, 313, 341, 355, 372, 426, 483, 503, 560, 574, 579, 629, 652, 685, 741, 781, 881, 944, 948, 974, 978, 982, 1045, 1072, 1096, 1119, 1136, 1162, 1179, 1210, 1219, 1260, 1318, 1345, 1352, 1390, 1392, 1459, 1460, 1462, 1463, 1476, 1482, 1488, 1493, 1500, 1506, 1519, 1600, 1644, 1728, 3029, 3044, 3046, 3060, 3115, 3115, 3128, 3160, 3164, 3165, 3172, 3178, 3270
Zero-point energy: 575 kJ/mol
Entropy at 298.15 K (vibrations below 60 cm^-1 counted as 60): 543.6 J/(mol K)
Rotational constants (GHz): 0.861, 0.362, 0.275

CC(=O)c1oc(Br)cc1C(C)(C)C, C10H13BrO2:

Frequencies (harmonic, cm-1): 47, 77, 118, 124, 137, 152, 159, 221, 242, 248, 271, 290, 320, 330, 362, 372, 385, 440, 500, 536, 569, 628, 647, 662, 726, 839, 846, 945, 954, 956, 968, 969, 1043, 1045, 1060, 1064, 1114, 1153, 1213, 1249, 1258, 1282, 1300, 1396, 1398, 1399, 1415, 1430, 1472, 1482, 1484, 1498, 1500, 1501, 1510, 1518, 1535, 1608, 1732, 3029, 3032, 3036, 3054, 3102, 3104, 3107, 3114, 3127, 3147, 3149, 3170, 3283
Zero-point energy: 551 kJ/mol
Entropy at 298.15 K (vibrations below 60 cm^-1 counted as 60): 492.3 J/(mol K)
Rotational constants (GHz): 0.888, 0.354, 0.268

CC(C)(C)c1cc(C=O)oc1C(N)=O, C10H13NO3:

Frequencies (harmonic, cm-1): 44, 72, 105, 124, 152, 169, 182, 242, 250, 253, 277, 290, 299, 330, 332, 363, 387, 439, 444, 497, 567, 575, 611, 653, 691, 692, 791, 801, 854, 865, 953, 957, 970, 1001, 1009, 1046, 1063, 1074, 1104, 1134, 1213, 1248, 1250, 1273, 1341, 1357, 1390, 1399, 1400, 1428, 1447, 1484, 1498, 1501, 1509, 1519, 1534, 1557, 1615, 1632, 1745, 1752, 2963, 3028, 3031, 3034, 3100, 3103, 3105, 3115, 3146, 3148, 3265, 3610, 3751
Zero-point energy: 575 kJ/mol
Entropy at 298.15 K (vibrations below 60 cm^-1 counted as 60): 489.0 J/(mol K)
Rotational constants (GHz): 0.939, 0.554, 0.377

CC(C)(C)c1cc(F)c(Br)o1, C8H10BrFO:

Frequencies (harmonic, cm-1): 36, 93, 116, 183, 190, 227, 261, 280, 284, 291, 301, 354, 367, 440, 468, 548, 578, 631, 707, 714, 804, 842, 950, 960, 964, 968, 1050, 1055, 1093, 1118, 1205, 1220, 1248, 1268, 1325, 1400, 1402, 1430, 1433, 1485, 1494, 1496, 1509, 1510, 1525, 1602, 1686, 3033, 3034, 3038, 3110, 3113, 3115, 3118, 3124, 3127, 3278
Zero-point energy: 432 kJ/mol
Entropy at 298.15 K (vibrations below 60 cm^-1 counted as 60): 444.3 J/(mol K)
Rotational constants (GHz): 1.476, 0.430, 0.359